## Bond dissociation enthalpy by substituent, computed (gas phase, 298.15 K, ±0.02 eV)

substituent,molecule,product,bond dissociation enthalpy (eV)
tert-butyl,COc1ccncc1C(C)(C)C,COc1ccn[c]c1C(C)(C)C + [H],4.584
methylthio,COc1ccncc1SC,COc1ccn[c]c1SC + [H],4.620
phenyl,COc1ccncc1-c1ccccc1,COc1ccn[c]c1-c1ccccc1 + [H],4.657
benzyl,COc1ccncc1Cc1ccccc1,COc1ccn[c]c1Cc1ccccc1 + [H],4.664
cyano,COc1ccncc1C#N,COc1ccn[c]c1C#N + [H],4.725

substituent,molecule,product,bond dissociation enthalpy (eV)
carboxymethyl,O=C(O)CCC(=S)OCC1CC1,[O]C(=S)CCC(=O)O + [CH2]C1CC1,2.685
methoxymethyl,COCCC(=S)OCC1CC1,COCCC([O])=S + [CH2]C1CC1,2.685
H,CC(=S)OCC1CC1,CC([O])=S + [CH2]C1CC1,2.700
oxiranyl,S=C(CC1CO1)OCC1CC1,[O]C(=S)CC1CO1 + [CH2]C1CC1,2.742
formyl,O=CCC(=S)OCC1CC1,[O]C(=S)CC=O + [CH2]C1CC1,2.752